Computed conformers (gas phase, atoms numbered as in the SMILES, hydrogens last, ±0.4 kJ/mol):

OC[C@]12CCCC[C@H]3CNC[C@]31CCCC2:

{"conformer": "1", "shape": "H17-O1-C2-C3 71°; O1-C2-C3-C4 -56°; C2 on C3 axial; C4 on C3 equatorial; C11 on C12 axial; C8 on C12 equatorial", "energy_above_the_lowest_kj_per_mol": 0.00}
{"conformer": "2", "shape": "H17-O1-C2-C3 -175°; O1-C2-C3-C4 -53°; C2 on C3 axial; C4 on C3 equatorial; C11 on C12 axial; C8 on C12 equatorial", "energy_above_the_lowest_kj_per_mol": 2.05}
{"conformer": "3", "shape": "H17-O1-C2-C3 66°; O1-C2-C3-C4 -61°; C2 on C3 axial; C4 on C3 equatorial; C11 on C12 axial; C8 on C12 equatorial", "energy_above_the_lowest_kj_per_mol": 9.11}
{"conformer": "4", "shape": "H17-O1-C2-C3 -73°; O1-C2-C3-C4 -54°; C2 on C3 axial; C4 on C3 equatorial; C11 on C12 axial; C8 on C12 equatorial", "energy_above_the_lowest_kj_per_mol": 9.33}

OC[C@]12CCCC[C@H]3CNC[C@@]31CCCC2:

{"conformer": "1", "shape": "H17-O1-C2-C3 179°; O1-C2-C3-C4 -62°; C2 on C3 equatorial; C4 on C3 axial; C11 on C12 axial; C8 on C12 equatorial", "energy_above_the_lowest_kj_per_mol": 0.00}
{"conformer": "2", "shape": "H17-O1-C2-C3 161°; O1-C2-C3-C4 45°; C2 on C3 equatorial; C4 on C3 axial; C11 on C12 axial; C8 on C12 equatorial", "energy_above_the_lowest_kj_per_mol": 6.10}
{"conformer": "3", "shape": "H17-O1-C2-C3 74°; O1-C2-C3-C4 -49°; C2 on C3 equatorial; C4 on C3 axial; C11 on C12 axial; C8 on C12 equatorial", "energy_above_the_lowest_kj_per_mol": 6.51}
{"conformer": "4", "shape": "H17-O1-C2-C3 -165°; O1-C2-C3-C4 69°; C2 on C3 equatorial; C4 on C3 axial; C11 on C12 axial; C8 on C12 equatorial", "energy_above_the_lowest_kj_per_mol": 10.51}
{"conformer": "5", "shape": "H17-O1-C2-C3 -175°; O1-C2-C3-C4 69°; C2 on C3 equatorial; C4 on C3 axial; C11 on C12 axial; C8 on C12 equatorial", "energy_above_the_lowest_kj_per_mol": 10.57}

OC[C@]12CCCC[C@@H]3CNC[C@]31CCCC2:

{"conformer": "1", "shape": "H17-O1-C2-C3 -177°; O1-C2-C3-C4 -58°", "energy_above_the_lowest_kj_per_mol": 0.00}
{"conformer": "2", "shape": "H17-O1-C2-C3 68°; O1-C2-C3-C4 -42°; C2 on C3 axial; C4 on C3 equatorial; C11 on C12 axial; C8 on C12 equatorial", "energy_above_the_lowest_kj_per_mol": 10.44}
{"conformer": "3", "shape": "H17-O1-C2-C3 176°; O1-C2-C3-C4 78°", "energy_above_the_lowest_kj_per_mol": 18.68}
{"conformer": "4", "shape": "H17-O1-C2-C3 101°; O1-C2-C3-C4 73°", "energy_above_the_lowest_kj_per_mol": 21.10}
{"conformer": "5", "shape": "H17-O1-C2-C3 70°; O1-C2-C3-C4 -148°", "energy_above_the_lowest_kj_per_mol": 32.03}